## Computed bonds broken and formed (isolated molecules, 298.15 K, bond dissociation enthalpies in kcal/mol, machine-learned potential, ±0.5 kcal/mol)

C=C(C)COS(=O)(=O)OC + S -> CS + C=CCOS(=O)(=O)OC: ΔH 8.6 kcal/mol
  broken: C-C in C=C(C)COS(=O)(=O)OC 102.0, S-H in S 90.9
  formed: C-S in CS 74.4, C-H in C=CCOS(=O)(=O)OC 109.9

COS(=O)(=O)OCC#N + Cl -> COS(=O)(=O)OC(Cl)C#N + [H][H]: ΔH 22.0 kcal/mol
  broken: C-H in COS(=O)(=O)OCC#N 93.1, Cl-H in Cl 103.0
  formed: C-Cl in COS(=O)(=O)OC(Cl)C#N 70.0, H-H in [H][H] 104.1